Calculated forces (±9 kJ/mol/nm), one bond to hydrogen stretched or pressed. Atoms in the order of the SMILES, hydrogens last

molecule	bond	relaxed length (nm)	length (nm)	force on H, away from its neighbour (kJ/mol/nm)	energy above the relaxed shape (kJ/mol)
O=C(O)/C(Cc1ccncc1)=N/O	C10–H19	0.1083	0.1299	-3984	52.9
C=CS[C@H](C=C)C(=C)C	C9–H19	0.1090	0.1003	3567	14.2
N/C=C\C=N/CN	C4–H12	0.1090	0.1308	-3726	50.3
C[C@H](O)CN(C)C	C7–H18	0.1089	0.1306	-3818	50.9
CC(C)c1cccc(CN(C)C)c1	C12–H29	0.1101	0.1431	-3805	86.4
COCc1ccc(CC#N)s1	C8–H20	0.1089	0.1002	3575	14.3
C#C/C(CF)=N\O	O7–H11	0.0961	0.1249	-5537	111.1
CC/C(=N/O)C1CCC1	C1–H12	0.1088	0.0958	6209	35.8